Computed conformers (gas phase, atoms numbered as in the SMILES, hydrogens last, ±0.1 kcal/mol)

**N#C[C@@H]1C[C@@H](CO)CCN1**

conformer	shape	ΔE (kcal/mol)
1	C4-C5-C6-O7 -59°; C5-C6-O7-H17 -67°; C2 on C3 axial; C6 on C5 equatorial	0.00
2	C4-C5-C6-O7 -60°; C5-C6-O7-H17 -179°; C2 on C3 axial; C6 on C5 equatorial	0.18
3	C4-C5-C6-O7 -63°; C5-C6-O7-H17 75°; C2 on C3 axial; C6 on C5 equatorial	0.91
4	C4-C5-C6-O7 61°; C5-C6-O7-H17 179°; C2 on C3 axial; C6 on C5 equatorial	2.06
5	C4-C5-C6-O7 -58°; C5-C6-O7-H17 -67°; C2 on C3 axial; C6 on C5 equatorial	2.24

**N#C[C@@H]1C[C@H](CO)CCN1**

conformer	shape	ΔE (kcal/mol)
1	C4-C5-C6-O7 62°; C5-C6-O7-H17 -178°; C2 on C3 equatorial; C6 on C5 equatorial	0.00
2	C4-C5-C6-O7 175°; C5-C6-O7-H17 178°; C2 on C3 equatorial; C6 on C5 equatorial	0.10
3	C4-C5-C6-O7 62°; C5-C6-O7-H17 -79°; C2 on C3 equatorial; C6 on C5 equatorial	0.50
4	C4-C5-C6-O7 56°; C5-C6-O7-H17 -160°; C2 on C3 axial; C6 on C5 axial	0.53
5	C4-C5-C6-O7 -62°; C5-C6-O7-H17 -180°; C2 on C3 equatorial; C6 on C5 equatorial	0.61

**NC(=O)[C@@H]1[C@@H]2CCC[C@H]2C[C@H]1Cl**

conformer	shape	ΔE (kcal/mol)
1	H13-N1-C2-O3 171°; N1-C2-C4-C5 -100°	0.00
2	H13-N1-C2-O3 -173°; N1-C2-C4-C5 83°	4.38